## Conformers (calculated, isolated molecules, atoms numbered as in the SMILES, hydrogens last, from a machine-learned potential, ±0.4 kJ/mol)

### NC(=O)[C@H]1CNCC[C@@]1(N)C(=O)Nc1ccc2c(c1)CCCCN2

{"conformer": "1", "shape": "H25-N1-C2-O3 -173°; N1-C2-C4-C5 -41°; C8-C9-N10-H35 64°; C8-C9-C11-O12 -50°; C9-C11-N13-C14 177°; C2 on C4 axial; N10 on C9 axial; C11 on C9 equatorial; hydrogen bond N1-H···N6 1.97 Å; hydrogen bond N13-H···O3 1.85 Å", "energy_above_the_lowest_kj_per_mol": 0.00}
{"conformer": "2", "shape": "H25-N1-C2-O3 160°; N1-C2-C4-C5 -115°; C8-C9-N10-H35 45°; C8-C9-C11-O12 30°; C9-C11-N13-C14 -178°; C2 on C4 axial; N10 on C9 axial; C11 on C9 equatorial; hydrogen bond N1-H···O12 1.86 Å; hydrogen bond N13-H···N10 2.05 Å", "energy_above_the_lowest_kj_per_mol": 16.13}
{"conformer": "3", "shape": "H25-N1-C2-O3 -2°; N1-C2-C4-C5 -38°; C8-C9-N10-H35 -43°; C8-C9-C11-O12 -57°; C9-C11-N13-C14 -180°; C2 on C4 axial; N10 on C9 axial; C11 on C9 equatorial; hydrogen bond N1-H···N6 1.97 Å; hydrogen bond N13-H···O3 1.82 Å", "energy_above_the_lowest_kj_per_mol": 19.47}
{"conformer": "4", "shape": "H25-N1-C2-O3 -178°; N1-C2-C4-C5 81°; C8-C9-N10-H35 38°; C8-C9-C11-O12 -136°; C9-C11-N13-C14 172°; C2 on C4 axial; N10 on C9 axial; C11 on C9 equatorial; hydrogen bond N10-H···O12 2.11 Å; hydrogen bond N13-H···O3 1.91 Å", "energy_above_the_lowest_kj_per_mol": 19.71}
{"conformer": "5", "shape": "H25-N1-C2-O3 -172°; N1-C2-C4-C5 -45°; C8-C9-N10-H35 178°; C8-C9-C11-O12 -29°; C9-C11-N13-C14 180°; C2 on C4 axial; N10 on C9 axial; C11 on C9 equatorial; hydrogen bond N1-H···N6 2.04 Å; hydrogen bond N13-H···O3 2.01 Å", "energy_above_the_lowest_kj_per_mol": 22.90}

### C=C[C@H](N)Cc1ccc(N)cc1

{"conformer": "1", "shape": "C1-C2-C3-N4 -124°; C2-C3-N4-H17 -179°; C2-C3-C5-C6 -178°; C3-C5-C6-C7 -98°; C8-C9-N10-H23 -156°", "energy_above_the_lowest_kj_per_mol": 0.00}
{"conformer": "2", "shape": "C1-C2-C3-N4 8°; C2-C3-N4-H17 -179°; C2-C3-C5-C6 -175°; C3-C5-C6-C7 78°; C8-C9-N10-H23 157°", "energy_above_the_lowest_kj_per_mol": 1.14}
{"conformer": "3", "shape": "C1-C2-C3-N4 -119°; C2-C3-N4-H17 54°; C2-C3-C5-C6 63°; C3-C5-C6-C7 -91°; C8-C9-N10-H23 -27°", "energy_above_the_lowest_kj_per_mol": 2.64}
{"conformer": "4", "shape": "C1-C2-C3-N4 -5°; C2-C3-N4-H17 -64°; C2-C3-C5-C6 -175°; C3-C5-C6-C7 -102°; C8-C9-N10-H23 -27°", "energy_above_the_lowest_kj_per_mol": 3.99}
{"conformer": "5", "shape": "C1-C2-C3-N4 -129°; C2-C3-N4-H17 179°; C2-C3-C5-C6 -69°; C3-C5-C6-C7 -83°; C8-C9-N10-H23 -28°", "energy_above_the_lowest_kj_per_mol": 5.03}

### C=CCN(C(=O)O)C(F)(F)F

{"conformer": "1", "shape": "C1-C2-C3-N4 -120°; C2-C3-N4-C5 -87°; C3-N4-C5-O6 -7°; N4-C5-O7-H17 -180°; C3-N4-C8-F9 -104°", "energy_above_the_lowest_kj_per_mol": 0.00}
{"conformer": "2", "shape": "C1-C2-C3-N4 3°; C2-C3-N4-C5 -95°; C3-N4-C5-O6 -2°; N4-C5-O7-H17 179°; C3-N4-C8-F9 -119°", "energy_above_the_lowest_kj_per_mol": 0.25}
{"conformer": "3", "shape": "C1-C2-C3-N4 -113°; C2-C3-N4-C5 88°; C3-N4-C5-O6 8°; N4-C5-O7-H17 -180°; C3-N4-C8-F9 -134°", "energy_above_the_lowest_kj_per_mol": 1.25}
{"conformer": "4", "shape": "C1-C2-C3-N4 -1°; C2-C3-N4-C5 88°; C3-N4-C5-O6 -176°; N4-C5-O7-H17 180°; C3-N4-C8-F9 -123°", "energy_above_the_lowest_kj_per_mol": 3.31}
{"conformer": "5", "shape": "C1-C2-C3-N4 -119°; C2-C3-N4-C5 -84°; C3-N4-C5-O6 170°; N4-C5-O7-H17 -179°; C3-N4-C8-F9 18°", "energy_above_the_lowest_kj_per_mol": 4.55}

### C#C[C@H]1C[C@H](S(C)(=O)=O)CC[C@H]1Cl

{"conformer": "1", "shape": "C4-C5-S6-C7 66°; C2 on C3 axial; S6 on C5 equatorial; Cl13 on C12 equatorial", "energy_above_the_lowest_kj_per_mol": 0.00}
{"conformer": "2", "shape": "C4-C5-S6-C7 175°; C2 on C3 axial; S6 on C5 equatorial; Cl13 on C12 equatorial", "energy_above_the_lowest_kj_per_mol": 0.73}
{"conformer": "3", "shape": "C4-C5-S6-C7 168°; C2 on C3 equatorial; S6 on C5 axial; Cl13 on C12 axial", "energy_above_the_lowest_kj_per_mol": 4.20}
{"conformer": "4", "shape": "C4-C5-S6-C7 -63°; C2 on C3 axial; S6 on C5 equatorial; Cl13 on C12 equatorial", "energy_above_the_lowest_kj_per_mol": 4.28}
{"conformer": "5", "shape": "C4-C5-S6-C7 -57°; C2 on C3 equatorial; S6 on C5 axial; Cl13 on C12 axial", "energy_above_the_lowest_kj_per_mol": 19.70}

### C#C[C@H]1C[C@H](S(C)(=O)=O)CC[C@@H]1Cl

{"conformer": "1", "shape": "C4-C5-S6-C7 69°; C2 on C3 equatorial; S6 on C5 axial; Cl13 on C12 equatorial", "energy_above_the_lowest_kj_per_mol": 0.00}
{"conformer": "2", "shape": "C4-C5-S6-C7 -53°; C2 on C3 equatorial; S6 on C5 axial; Cl13 on C12 equatorial", "energy_above_the_lowest_kj_per_mol": 11.84}
{"conformer": "3", "shape": "C4-C5-S6-C7 179°", "energy_above_the_lowest_kj_per_mol": 15.38}
{"conformer": "4", "shape": "C4-C5-S6-C7 68°", "energy_above_the_lowest_kj_per_mol": 16.11}
{"conformer": "5", "shape": "C4-C5-S6-C7 68°", "energy_above_the_lowest_kj_per_mol": 16.61}

### C#C[C@H]1C[C@@H](S(C)(=O)=O)CC[C@@H]1Cl

{"conformer": "1", "shape": "C4-C5-S6-C7 -62°; C2 on C3 equatorial; S6 on C5 equatorial; Cl13 on C12 equatorial", "energy_above_the_lowest_kj_per_mol": 0.00}
{"conformer": "2", "shape": "C4-C5-S6-C7 -175°; C2 on C3 equatorial; S6 on C5 equatorial; Cl13 on C12 equatorial", "energy_above_the_lowest_kj_per_mol": 1.03}
{"conformer": "3", "shape": "C4-C5-S6-C7 63°; C2 on C3 equatorial; S6 on C5 equatorial; Cl13 on C12 equatorial", "energy_above_the_lowest_kj_per_mol": 2.05}
{"conformer": "4", "shape": "C4-C5-S6-C7 -178°", "energy_above_the_lowest_kj_per_mol": 17.92}
{"conformer": "5", "shape": "C4-C5-S6-C7 -58°", "energy_above_the_lowest_kj_per_mol": 18.10}